Bonds broken and formed, computed (gas phase, 298.15 K, bond dissociation enthalpies in kJ/mol, ±2 kJ/mol)

C=C(C)C1CCOC1=O + O -> C=C(C)O + O=C1CCCO1
Broken: C-C in C=C(C)C1CCOC1=O 389.2, O-H in O 496.4
Formed: C-O in C=C(C)O 458.8, C-H in O=C1CCCO1 399.0
ΔH = 885.6 - 857.8 = 27.8 kJ/mol